**Effects of one substituent (computed, gas phase, 298.15 K, ±2 kJ/mol)**

Bond dissociation enthalpy

substituent,molecule,product,bond dissociation enthalpy (kJ/mol)
propargyl,C#CCc1ccc(F)cc1,C#CCc1c[c]c(F)cc1 + [H],479.5
trimethylsilyl,C[Si](C)(C)c1ccc(F)cc1,C[Si](C)(C)c1c[c]c(F)cc1 + [H],479.8
isopropyl,CC(C)c1ccc(F)cc1,CC(C)c1c[c]c(F)cc1 + [H],480.5
cyclobutyl,Fc1ccc(C2CCC2)cc1 ((4-fluorophenyl)cyclobutane),Fc1[c]cc(C2CCC2)cc1 + [H],480.6
cyclopropyl,Fc1ccc(C2CC2)cc1 ((4-fluorophenyl)cyclopropane),Fc1[c]cc(C2CC2)cc1 + [H],480.8
acetamido,CC(=O)Nc1ccc(F)cc1,CC(=O)Nc1c[c]c(F)cc1 + [H],481.3
diazomethyl,[N-]=[N+]=Cc1ccc(F)cc1,[N-]=[N+]=Cc1c[c]c(F)cc1 + [H],481.8
2-thienyl,Fc1ccc(-c2cccs2)cc1 (2-(4-fluorophenyl)thiophene),Fc1[c]cc(-c2cccs2)cc1 + [H],481.9
hydroperoxy,OOc1ccc(F)cc1,OOc1c[c]c(F)cc1 + [H],481.9
acetyl,CC(=O)c1ccc(F)cc1,CC(=O)c1c[c]c(F)cc1 + [H],482.0
dimethoxyphosphoryloxy,COP(=O)(OC)Oc1ccc(F)cc1,COP(=O)(OC)Oc1c[c]c(F)cc1 + [H],482.4
carbamoyl,NC(=O)c1ccc(F)cc1,NC(=O)c1c[c]c(F)cc1 + [H],482.7
bromo,Fc1ccc(Br)cc1,Fc1[c]cc(Br)cc1 + [H],482.8
methoxycarbonyl,COC(=O)c1ccc(F)cc1,COC(=O)c1c[c]c(F)cc1 + [H],483.2
cyanomethyl,N#CCc1ccc(F)cc1,N#CCc1c[c]c(F)cc1 + [H],483.5
phosphono,O=P(O)(O)c1ccc(F)cc1,O=P(O)(O)c1c[c]c(F)cc1 + [H],483.7
nitroamino,O=[N+]([O-])Nc1ccc(F)cc1,O=[N+]([O-])Nc1c[c]c(F)cc1 + [H],484.2
nitro,O=[N+]([O-])c1ccc(F)cc1,O=[N+]([O-])c1c[c]c(F)cc1 + [H],485.7

substituent,molecule,product,bond dissociation enthalpy (kJ/mol)
tert-butyl,CN(C)c1cccc(C(C)(C)C)c1,CN(C)c1c[c]cc(C(C)(C)C)c1 + [H],468.2
aminomethyl,CN(C)c1cccc(CN)c1,CN(C)c1c[c]cc(CN)c1 + [H],468.8
amino,CN(C)c1cccc(N)c1,CN(C)c1c[c]cc(N)c1 + [H],469.0
H,CN(C)c1ccccc1 (dimethylaminobenzene),CN(C)c1c[c]ccc1 + [H],469.0
4-methoxyphenyl,COc1ccc(-c2cccc(N(C)C)c2)cc1,COc1ccc(-c2c[c]cc(N(C)C)c2)cc1 + [H],469.0
mercapto,CN(C)c1cccc(S)c1,CN(C)c1c[c]cc(S)c1 + [H],469.1
hydroxymethyl,CN(C)c1cccc(CO)c1,CN(C)c1c[c]cc(CO)c1 + [H],469.3
2-thienyl,CN(C)c1cccc(-c2cccs2)c1,CN(C)c1c[c]cc(-c2cccs2)c1 + [H],469.6
hydroxy,CN(C)c1cccc(O)c1,CN(C)c1c[c]cc(O)c1 + [H],469.7
carbamoyl,CN(C)c1cccc(C(N)=O)c1,CN(C)c1c[c]cc(C(N)=O)c1 + [H],470.2
4-cyanophenyl,CN(C)c1cccc(-c2ccc(C#N)cc2)c1,CN(C)c1c[c]cc(-c2ccc(C#N)cc2)c1 + [H],470.2
chloro,CN(C)c1cccc(Cl)c1,CN(C)c1c[c]cc(Cl)c1 + [H],470.2
acetoxy,CC(=O)Oc1cccc(N(C)C)c1,CC(=O)Oc1c[c]cc(N(C)C)c1 + [H],470.5
methylsulfonyl,CN(C)c1cccc(S(C)(=O)=O)c1,CN(C)c1c[c]cc(S(C)(=O)=O)c1 + [H],471.1
nitro,CN(C)c1cccc([N+](=O)[O-])c1,CN(C)c1c[c]cc([N+](=O)[O-])c1 + [H],472.4

Deprotonation enthalpy

substituent,molecule,product,deprotonation enthalpy (kJ/mol)
dihydroxyboryl,O=C(CC(=O)C1CCC1)B(O)O,O=C([CH-]C(=O)C1CCC1)B(O)O,1350.7
cyanomethyl,N#CCC(=O)CC(=O)C1CCC1,N#CCC(=O)[CH-]C(=O)C1CCC1,1378.2
dimethylphosphino,CP(C)C(=O)CC(=O)C1CCC1,CP(C)C(=O)[CH-]C(=O)C1CCC1,1400.0
H,O=CCC(=O)C1CCC1,O=C[CH-]C(=O)C1CCC1,1406.7
aminomethyl,NCC(=O)CC(=O)C1CCC1,NCC(=O)[CH-]C(=O)C1CCC1,1408.7
4-methylphenyl,Cc1ccc(C(=O)CC(=O)C2CCC2)cc1,Cc1ccc(C(=O)[CH-]C(=O)C2CCC2)cc1,1414.8